## Geometry of C=CCN/C=C\OC(C)=O, C7H11NO2 (calculated, gas phase, Å, at the energy minimum)

21
C7H11NO2
C -2.12 -0.98 1.27
C -2.94 -0.15 0.62
C -2.51 0.84 -0.43
N -1.10 0.87 -0.73
C -0.25 1.45 0.20
C 1.03 1.11 0.40
O 1.53 0.04 -0.34
C 2.83 -0.29 -0.15
C 3.21 -1.46 -1.00
O 3.56 0.30 0.60
H -2.50 -1.68 2.00
H -1.06 -0.98 1.09
H -4.00 -0.17 0.84
H -3.05 0.63 -1.35
H -2.81 1.84 -0.12
H -0.74 0.01 -1.12
H -0.66 2.27 0.78
H 1.71 1.60 1.06
H 2.96 -1.26 -2.04
H 4.27 -1.66 -0.89
H 2.63 -2.33 -0.69

Rotational constants (GHz): 2.808, 0.587, 0.557